Distorted molecules: calculated positions (bohr), displacements from the relaxed shape (bohr), forces (hartree/bohr, ±0.00018) and work on the way back, half of force times distance (hartree); atoms in the order of the SMILES, hydrogens last

# O=C(O)/C=N/CCCl

Positions:
O1 6.103 2.646 0.589
C2 4.660 1.281 0.118
O3 5.594 -1.524 0.025
C4 1.353 1.206 -0.468
N5 0.564 -0.601 -0.673
C6 -2.117 0.136 -1.471
C7 -3.705 -1.141 1.107
Cl8 -3.000 0.068 3.681
H9 3.592 -2.613 -0.391
H10 1.459 3.285 -0.284
H11 -2.696 2.151 -0.900
H12 -2.339 -0.916 -3.121
H13 -5.925 -0.860 0.600
H14 -3.104 -3.253 1.229

Displacements:
O1 0.004 0.024 0.023
C2 0.018 0.340 -0.011
O3 0.283 -0.039 0.033
C4 -0.528 -0.211 -0.150
N5 0.102 -0.150 0.128
C6 0.091 0.111 -0.295
C7 0.022 0.083 0.206
Cl8 0.139 -0.179 -0.191
H9 -0.184 -0.189 -0.013
H10 0.202 -0.089 -0.086
H11 -0.059 0.106 0.346
H12 0.418 -0.080 -0.154
H13 -0.188 0.189 0.071
H14 0.117 -0.050 0.136

Forces:
O1 0.1516 0.1863 0.0505
C2 -0.1529 -0.2564 -0.0496
O3 -0.1104 -0.0089 -0.0205
C4 0.3713 0.5016 0.0961
N5 -0.2661 -0.4137 -0.0872
C6 -0.0403 -0.0338 0.1226
C7 -0.0621 -0.0867 -0.1715
Cl8 0.0367 0.0722 0.1241
H9 0.0928 0.0488 0.0189
H10 -0.0488 -0.0044 -0.0138
H11 0.0184 -0.0239 -0.0369
H12 -0.0227 -0.0006 -0.0309
H13 0.0528 -0.0140 0.0122
H14 -0.0203 0.0334 -0.0141

Work:
O1 -0.0031
C2 0.0447
O3 0.0158
C4 0.1581
N5 -0.0119
C6 0.0218
C7 0.0219
Cl8 0.0158
H9 0.0133
H10 0.0041
H11 0.0082
H12 0.0023
H13 0.0059
H14 0.0030

Sum of the work: 0.2999 hartree. Energy above the relaxed shape: 0.3182 hartree

# NC[C@@H]1CCC[C@H]1O[N+](=O)[O-]

Positions:
N1 2.671 -1.220 -3.879
C2 3.018 -1.359 -1.041
C3 0.608 -0.874 0.573
C4 -1.495 -2.687 -0.157
C5 -3.979 -1.242 0.252
C6 -2.860 1.484 -1.094
C7 -0.482 1.749 0.236
O8 -0.618 2.961 2.599
N9 1.369 3.480 3.870
O10 1.089 4.709 6.021
O11 3.260 3.178 2.839
H12 3.767 -2.187 -4.764
H13 2.997 0.820 -4.163
H14 4.801 -0.588 0.034
H15 3.494 -3.597 -0.722
H16 0.933 -1.198 2.595
H17 -1.796 -4.471 1.100
H18 -1.347 -3.446 -2.155
H19 -5.584 -1.679 -0.789
H20 -4.516 -0.743 2.104
H21 -2.402 1.202 -3.054
H22 -4.126 3.113 -0.589
H23 0.968 2.665 -0.950

Displacements:
N1 0.066 -0.123 -0.265
C2 -0.011 0.273 -0.113
C3 -0.073 0.153 -0.056
C4 0.091 0.050 -0.143
C5 -0.077 -0.226 0.134
C6 0.021 0.032 -0.121
C7 -0.199 0.053 0.004
O8 0.158 0.022 -0.036
N9 -0.031 -0.125 -0.086
O10 0.119 0.218 0.023
O11 -0.157 -0.074 -0.100
H12 -0.013 -0.045 -0.070
H13 -0.016 0.092 -0.157
H14 0.157 0.018 0.185
H15 0.068 0.047 0.014
H16 -0.240 0.037 -0.027
H17 -0.091 -0.109 -0.144
H18 0.012 -0.020 -0.212
H19 -0.073 0.071 0.142
H20 -0.028 -0.013 0.030
H21 0.202 -0.043 -0.050
H22 -0.073 0.008 0.037
H23 -0.041 -0.228 -0.123

Forces:
N1 -0.0815 0.1579 0.1086
C2 0.0367 -0.0867 0.0293
C3 0.0097 -0.0317 -0.0108
C4 -0.0442 -0.0586 0.0137
C5 0.0561 0.0679 -0.0563
C6 -0.0661 -0.0086 0.0543
C7 0.0823 -0.0065 -0.0239
O8 -0.1069 0.0075 0.0130
N9 -0.0121 0.0846 0.0946
O10 -0.0063 -0.0526 -0.0675
O11 0.0953 -0.0213 -0.0290
H12 0.0891 -0.0674 -0.0616
H13 -0.0056 -0.0596 -0.0121
H14 -0.0316 0.0035 -0.0344
H15 -0.0156 0.0484 -0.0049
H16 0.0109 0.0020 -0.0060
H17 0.0236 0.0270 -0.0186
H18 -0.0012 0.0157 0.0224
H19 -0.0260 -0.0215 -0.0185
H20 0.0015 -0.0004 0.0257
H21 -0.0081 -0.0001 -0.0076
H22 0.0091 -0.0136 -0.0185
H23 -0.0092 0.0141 0.0083

Work:
N1 0.0268
C2 0.0137
C3 0.0025
C4 0.0045
C5 0.0136
C6 0.0041
C7 0.0084
O8 0.0086
N9 0.0092
O10 0.0069
O11 0.0052
H12 -0.0031
H13 0.0017
H14 0.0056
H15 -0.0006
H16 0.0012
H17 0.0012
H18 0.0025
H19 0.0011
H20 -0.0004
H21 0.0006
H22 0.0007
H23 0.0019

Sum of the work: 0.1161 hartree. Energy above the relaxed shape: 0.1188 hartree

# COCC1=CCC[C@@H]1c1ccc(C#N)cc1

Positions:
C1 4.748 2.102 -4.267
O2 3.121 0.206 -3.920
C3 3.557 -1.332 -1.481
C4 2.747 0.317 0.625
C5 4.312 1.129 2.366
C6 3.147 2.707 4.339
C7 0.318 2.558 3.675
C8 0.273 1.578 0.974
C9 -1.949 -0.010 0.250
C10 -3.732 0.537 -1.487
C11 -5.783 -0.910 -2.053
C12 -6.123 -3.195 -1.017
C13 -8.194 -4.885 -1.392
N14 -9.812 -6.269 -2.011
C15 -4.307 -3.941 0.838
C16 -2.259 -2.386 1.415
H17 4.640 3.549 -2.595
H18 4.476 3.188 -6.037
H19 6.782 1.421 -4.186
H20 2.326 -2.791 -1.783
H21 5.530 -1.863 -1.428
H22 6.238 0.437 2.556
H23 3.357 2.216 6.389
H24 3.678 4.593 4.195
H25 -0.802 4.358 3.892
H26 -0.483 1.231 4.751
H27 0.122 3.201 -0.399
H28 -3.672 2.341 -2.457
H29 -7.114 -0.439 -3.471
H30 -4.531 -5.881 1.946
H31 -0.905 -3.110 2.923

Displacements:
C1 -0.121 -0.033 -0.040
O2 0.005 0.060 0.026
C3 0.083 -0.125 0.181
C4 -0.054 -0.030 0.026
C5 0.001 0.150 -0.154
C6 0.110 -0.015 -0.028
C7 0.080 0.033 0.068
C8 0.040 -0.020 0.138
C9 0.007 0.099 0.043
C10 0.031 -0.062 0.084
C11 0.008 0.059 0.083
C12 -0.104 0.099 -0.098
C13 -0.090 0.043 0.102
N14 -0.023 -0.019 -0.062
C15 -0.097 0.098 -0.016
C16 -0.055 0.064 0.012
H17 -0.020 -0.010 0.149
H18 -0.034 0.190 0.016
H19 -0.029 -0.001 -0.009
H20 0.088 0.057 0.024
H21 0.099 0.004 0.081
H22 -0.027 0.041 -0.127
H23 0.000 0.016 0.057
H24 -0.080 -0.053 0.063
H25 -0.003 0.074 0.048
H26 0.201 0.131 -0.024
H27 -0.045 -0.006 0.064
H28 -0.095 -0.052 0.074
H29 0.075 -0.033 0.042
H30 -0.141 -0.031 0.167
H31 -0.107 -0.076 0.154

Forces:
C1 0.0563 0.0544 0.0346
O2 -0.0294 -0.0577 0.0203
C3 0.0014 0.0743 -0.0392
C4 0.0118 -0.0064 -0.0061
C5 0.0367 -0.0183 0.0334
C6 -0.0310 -0.0068 0.0269
C7 0.0142 0.0561 -0.0368
C8 -0.0288 0.0266 -0.0453
C9 0.0116 -0.0398 0.0329
C10 -0.0037 0.0528 -0.0243
C11 -0.0177 -0.0012 -0.0264
C12 0.0207 -0.0467 0.0599
C13 -0.0240 -0.0137 -0.0276
N14 0.0204 0.0179 0.0140
C15 -0.0012 -0.0373 0.0224
C16 0.0063 -0.0225 0.0238
H17 0.0016 -0.0170 -0.0273
H18 -0.0050 -0.0134 0.0088
H19 -0.0165 0.0073 -0.0059
H20 -0.0260 -0.0422 -0.0059
H21 0.0029 -0.0024 0.0034
H22 -0.0005 0.0047 -0.0042
H23 0.0086 -0.0037 -0.0207
H24 0.0179 0.0364 -0.0031
H25 0.0152 -0.0179 -0.0016
H26 -0.0344 -0.0513 0.0464
H27 0.0084 -0.0093 0.0114
H28 0.0053 0.0010 -0.0003
H29 -0.0078 0.0163 -0.0114
H30 0.0041 0.0457 -0.0290
H31 -0.0172 0.0141 -0.0230

Work:
C1 0.0050
O2 0.0015
C3 0.0081
C4 0.0003
C5 0.0039
C6 0.0020
C7 -0.0002
C8 0.0040
C9 0.0012
C10 0.0027
C11 0.0012
C12 0.0063
C13 0.0006
N14 0.0008
C15 0.0019
C16 0.0008
H17 0.0020
H18 0.0011
H19 -0.0003
H20 0.0024
H21 -0.0003
H22 -0.0004
H23 0.0006
H24 0.0018
H25 0.0007
H26 0.0074
H27 -0.0002
H28 0.0003
H29 0.0008
H30 0.0034
H31 0.0014

Sum of the work: 0.0611 hartree. Energy above the relaxed shape: 0.0617 hartree

# O[C@@H]1C[C@@H]1C1CCC1

Positions:
O1 -1.953 -3.251 -3.422
C2 -0.854 -3.985 -1.129
C3 -2.391 -3.500 1.177
C4 -0.002 -1.996 0.714
C5 -0.179 0.741 0.040
C6 0.068 2.738 2.159
C7 1.525 4.424 0.274
C8 2.096 1.997 -0.874
H9 -0.626 -2.685 -4.521
H10 0.213 -5.727 -1.215
H11 -2.420 -4.909 2.651
H12 -4.146 -2.505 0.870
H13 1.624 -2.495 1.857
H14 -1.896 1.086 -1.047
H15 1.312 2.057 3.655
H16 -1.658 3.472 3.001
H17 3.118 5.510 0.985
H18 0.249 5.683 -0.736
H19 3.862 1.153 -0.690
H20 2.065 2.165 -3.337

Displacements:
O1 0.000 0.000 0.000
C2 0.000 0.000 0.000
C3 0.000 0.000 0.000
C4 0.000 0.000 0.000
C5 0.000 0.000 0.000
C6 0.000 0.000 0.000
C7 0.000 0.000 0.000
C8 0.006 -0.028 0.411
H9 0.000 0.000 0.000
H10 0.000 0.000 0.000
H11 0.000 0.000 0.000
H12 0.000 0.000 0.000
H13 0.000 0.000 0.000
H14 0.000 0.000 0.000
H15 0.000 0.000 0.000
H16 0.000 0.000 0.000
H17 0.000 0.000 0.000
H18 0.000 0.000 0.000
H19 0.000 0.000 0.000
H20 0.000 0.000 0.000

Forces:
O1 -0.0001 -0.0001 0.0005
C2 -0.0007 0.0003 -0.0009
C3 0.0004 -0.0005 0.0001
C4 -0.0021 -0.0015 0.0021
C5 -0.0186 -0.0182 0.0349
C6 -0.0228 0.0091 0.0256
C7 0.0006 0.0254 0.0387
C8 0.0056 0.0069 -0.1766
H9 0.0002 0.0004 0.0000
H10 0.0003 -0.0003 0.0001
H11 0.0000 0.0002 -0.0001
H12 -0.0003 0.0000 -0.0001
H13 -0.0001 0.0002 0.0000
H14 0.0056 0.0024 -0.0040
H15 0.0000 -0.0002 -0.0005
H16 -0.0010 0.0005 0.0025
H17 -0.0018 0.0017 0.0020
H18 0.0018 -0.0057 -0.0048
H19 0.0284 -0.0146 0.0212
H20 0.0044 -0.0062 0.0594

Work:
O1 0.0000
C2 0.0000
C3 0.0000
C4 0.0000
C5 0.0000
C6 0.0000
C7 0.0000
C8 0.0364
H9 0.0000
H10 0.0000
H11 0.0000
H12 0.0000
H13 0.0000
H14 0.0000
H15 0.0000
H16 0.0000
H17 0.0000
H18 0.0000
H19 0.0000
H20 0.0000

Sum of the work: 0.0364 hartree. Energy above the relaxed shape: 0.0412 hartree

# N#CCCO/C=C/CN

Positions:
N1 -1.948 8.656 1.411
C2 -0.582 7.445 1.347
C3 1.424 5.232 1.613
C4 0.635 2.805 0.698
O5 2.318 1.017 0.543
C6 1.747 -1.449 -0.066
C7 -0.377 -2.177 -0.864
C8 -0.393 -5.222 -2.123
N9 -2.312 -6.322 -0.653
H10 2.042 4.826 3.723
H11 3.126 5.792 0.551
H12 -0.264 3.018 -1.579
H13 -1.015 2.095 1.555
H14 3.550 -2.537 0.167
H15 -1.970 -0.816 -1.271
H16 -1.127 -4.964 -3.991
H17 1.142 -5.966 -1.592
H18 -3.982 -5.841 -0.677
H19 -2.078 -6.314 1.393

Displacements:
N1 0.067 -0.091 0.039
C2 -0.130 0.219 -0.145
C3 -0.046 -0.015 0.004
C4 0.184 0.022 0.155
O5 -0.106 0.014 -0.230
C6 -0.152 -0.086 0.017
C7 -0.130 0.017 0.253
C8 0.144 -0.326 -0.191
N9 0.130 0.023 -0.108
H10 -0.004 -0.149 0.158
H11 0.004 -0.051 0.012
H12 -0.177 0.006 -0.142
H13 0.193 -0.066 -0.049
H14 0.033 0.047 -0.002
H15 -0.109 0.146 0.089
H16 -0.088 0.020 -0.063
H17 -0.130 -0.101 0.145
H18 0.199 -0.219 0.188
H19 0.052 -0.130 0.059

Forces:
N1 -0.5999 0.5408 0.0213
C2 0.6352 -0.5956 -0.0067
C3 0.0252 0.0577 0.0413
C4 -0.1103 -0.0021 -0.1163
O5 0.0868 -0.0340 0.0261
C6 0.0931 0.0425 0.0316
C7 -0.0656 -0.0579 -0.0816
C8 -0.1537 0.1502 0.0335
N9 0.0604 -0.0845 0.0846
H10 -0.0143 0.0243 -0.0384
H11 -0.0057 0.0021 0.0083
H12 0.0195 0.0052 0.0522
H13 -0.0256 -0.0029 0.0230
H14 -0.0251 0.0070 -0.0055
H15 0.0174 -0.0246 0.0066
H16 0.0161 -0.0089 -0.0142
H17 0.1270 -0.0565 0.0159
H18 -0.0946 0.0380 -0.0283
H19 0.0139 -0.0008 -0.0534

Work:
N1 0.0443
C2 0.1060
C3 0.0009
C4 0.0192
O5 0.0078
C6 0.0086
C7 0.0066
C8 0.0387
N9 0.0016
H10 0.0048
H11 0.0000
H12 0.0054
H13 0.0029
H14 0.0002
H15 0.0025
H16 0.0004
H17 0.0042
H18 0.0162
H19 0.0012

Sum of the work: 0.2717 hartree. Energy above the relaxed shape: 0.2584 hartree